Proton affinities, calculated (isolated molecules, 298.15 K, machine-learned potential, ±2 kJ/mol)

**CC(=O)CC(CO)CCN**

ion formed            atom  proton affinity (kJ/mol)
CC(=O)CC(CO)CC[NH3+]  N     982

**CC(=O)CC(CO)[N+](=O)[O-]**

ion formed                    atom  proton affinity (kJ/mol)
CC(=[OH+])CC(CO)[N+](=O)[O-]  O     846

**CC(=O)CC(CO)c1ccc(C#N)cc1**

ion formed                     atom  proton affinity (kJ/mol)
CC(=[OH+])CC(CO)c1ccc(C#N)cc1  O     878
CC(=O)CC(CO)c1ccc(C#[NH+])cc1  N     828

**CC(=O)CC(CO)c1ccncc1**

ion formed                atom  proton affinity (kJ/mol)
CC(=O)CC(CO)c1cc[nH+]cc1  N     972
CC(=[OH+])CC(CO)c1ccncc1  O     885